Geometry, computed (gas phase, Å, at the energy minimum)

**C#C[C@H]1CCCC[C@@H]1OC(C)=O, C10H14O2**

Rotational constants (GHz): 1.281, 0.717, 0.508

26
C10H14O2
C -0.8672 -3.1247 1.0139
C -0.5323 -2.2162 0.2958
C -0.1773 -1.1023 -0.5829
C -1.2195 -0.9278 -1.6971
C -0.8705 0.2436 -2.6060
C -0.7290 1.5306 -1.8023
C 0.3097 1.3655 -0.6981
C -0.0436 0.1981 0.2043
O 1.0001 -0.0088 1.1710
C 0.9188 0.7220 2.2986
C 2.0436 0.3834 3.2302
O 0.0534 1.5317 2.5127
H -1.1515 -3.9277 1.6472
H 0.7951 -1.3141 -1.0385
H -2.1955 -0.7607 -1.2343
H -1.2911 -1.8565 -2.2624
H 0.0708 0.0341 -3.1223
H -1.6362 0.3554 -3.3742
H -1.6938 1.7867 -1.3559
H -0.4505 2.3608 -2.4515
H 1.2927 1.1738 -1.1371
H 0.3843 2.2679 -0.0923
H -0.9724 0.4017 0.7388
H 1.9469 0.9656 4.1392
H 2.9945 0.5982 2.7468
H 2.0208 -0.6803 3.4566

**C#CC[C@H](C)c1cnn(CC)c1, C10H14N2**

Rotational constants (GHz): 1.475, 0.607, 0.504

26
C10H14N2
C 1.8198 -2.5644 0.7691
C 1.3623 -1.7491 1.5308
C 0.7818 -0.7675 2.4452
C -0.6189 -0.2869 2.0115
C -1.6002 -1.4524 1.9448
C -0.5643 0.4871 0.7311
C -0.5575 1.8859 0.5727
N -0.4830 2.2479 -0.7068
N -0.4488 1.0890 -1.3818
C -0.2729 1.1012 -2.8191
C 1.1736 1.3448 -3.2109
C -0.4875 0.0129 -0.5653
H 2.2370 -3.2810 0.1064
H 0.7154 -1.2115 3.4406
H 1.4512 0.0908 2.5146
H -0.9541 0.4013 2.7913
H -2.5973 -1.0980 1.6902
H -1.2892 -2.1736 1.1893
H -1.6491 -1.9722 2.9021
H -0.6189 2.6424 1.3380
H -0.6249 0.1413 -3.1939
H -0.9197 1.8808 -3.2154
H 1.2690 1.3768 -4.2953
H 1.8129 0.5503 -2.8291
H 1.5161 2.2925 -2.8017
H -0.4528 -0.9882 -0.9584

**C[C@H]1NC(=O)[C@@H]1c1ccc([N+](=O)[O-])cc1, C10H10N2O3**

Rotational constants (GHz): 1.514, 0.294, 0.254

25
C10H10N2O3
C 0.7148 0.5803 -3.3602
C 1.1762 0.5096 -1.9243
N 2.1530 1.5336 -1.5316
C 1.4139 2.0491 -0.5076
O 1.6293 2.8950 0.3197
C 0.2354 1.1098 -0.8406
C -0.2611 0.2238 0.2615
C -0.3193 0.7003 1.5724
C -0.8041 -0.1057 2.5940
C -1.2280 -1.3878 2.2844
N -1.7476 -2.2438 3.3579
O -1.8009 -1.7718 4.4836
O -2.0978 -3.3766 3.0593
C -1.1826 -1.8913 0.9940
C -0.6960 -1.0737 -0.0156
H -0.1014 -0.1214 -3.5323
H 1.5248 0.3260 -4.0428
H 0.3675 1.5851 -3.5973
H 1.5111 -0.4952 -1.6618
H 3.1123 1.6891 -1.7936
H -0.5882 1.6675 -1.2911
H 0.0262 1.7015 1.7884
H -0.8564 0.2427 3.6132
H -1.5235 -2.8956 0.7994
H -0.6576 -1.4504 -1.0289

**C=C[C@H](OC/C=C/SC)[S@@](C)=O, C8H14O2S2**

Rotational constants (GHz): 1.182, 0.291, 0.261

26
C8H14O2S2
C 0.5682 -1.4367 3.2947
C 1.6865 -1.1338 2.6387
C 1.7160 -0.3304 1.3813
O 0.4417 0.0505 0.9830
C 0.4000 1.2877 0.2509
C -1.0281 1.5915 -0.0293
C -1.4808 1.7727 -1.2723
S -3.1106 2.2854 -1.6350
C -3.3021 1.5442 -3.2664
S 2.5946 -1.3073 0.0650
C 1.2814 -2.4947 -0.2071
O 2.6356 -0.4413 -1.1424
H 0.6021 -2.0205 4.2024
H -0.3919 -1.0960 2.9362
H 2.6501 -1.4738 2.9990
H 2.3769 0.5387 1.4915
H 0.9746 1.1962 -0.6697
H 0.8516 2.0661 0.8761
H -1.6986 1.6734 0.8183
H -0.8132 1.6668 -2.1214
H -2.5308 1.9056 -3.9426
H -3.2723 0.4598 -3.2067
H -4.2741 1.8569 -3.6390
H 0.3742 -1.9495 -0.4567
H 1.1438 -3.0958 0.6891
H 1.6052 -3.1158 -1.0376

**C=C[C@H](OC/C=C\SC)[S@](C)=O, C8H14O2S2**

Rotational constants (GHz): 1.014, 0.417, 0.358

26
C8H14O2S2
C 0.7556 2.5228 1.8352
C 0.3926 1.2425 1.8767
C -0.2380 0.5227 0.7394
O -0.5222 1.3684 -0.3373
C -0.4765 0.6956 -1.6016
C 0.9265 0.3313 -1.9604
C 1.3616 -0.9187 -2.1582
S 0.3421 -2.3408 -2.1343
C 1.5734 -3.5716 -1.6675
S -1.8084 -0.3140 1.2748
C -2.6345 1.1535 1.8896
O -1.4482 -1.1513 2.4479
H 1.2110 2.9930 2.6943
H 0.6111 3.1144 0.9434
H 0.5290 0.6439 2.7686
H 0.3841 -0.3276 0.4385
H -1.1187 -0.1884 -1.5780
H -0.8940 1.4053 -2.3131
H 1.6362 1.1457 -2.0363
H 2.4029 -1.1023 -2.3966
H 2.3998 -3.5688 -2.3744
H 1.0767 -4.5373 -1.7057
H 1.9359 -3.3945 -0.6589
H -3.6424 0.8535 2.1643
H -2.6596 1.8949 1.0931
H -2.0959 1.5278 2.7566

**C#C[C@H]1CCC[C@H](N[N+](=O)[O-])C1, C8H12N2O2**

Rotational constants (GHz): 1.588, 0.617, 0.512

24
C8H12N2O2
C -2.5953 1.2408 1.4349
C -2.1030 0.3572 0.7787
C -1.4781 -0.7014 -0.0199
C -1.4199 -0.3139 -1.5043
C -0.4660 0.8509 -1.7387
C 0.9313 0.5414 -1.2094
C 0.8744 0.1675 0.2655
N 2.2407 -0.1110 0.7002
N 2.4428 -0.3321 2.0496
O 1.6756 0.2036 2.8276
O 3.4149 -1.0118 2.3396
C -0.0652 -1.0120 0.4963
H -3.0346 2.0085 2.0222
H -2.0880 -1.6002 0.0875
H -1.0786 -1.1859 -2.0684
H -2.4198 -0.0652 -1.8587
H -0.4144 1.0815 -2.8025
H -0.8535 1.7399 -1.2361
H 1.5959 1.3947 -1.3429
H 1.3559 -0.2957 -1.7748
H 0.5299 1.0228 0.8446
H 2.7370 -0.8372 0.2015
H -0.0994 -1.2621 1.5563
H 0.3174 -1.8803 -0.0489